Proton affinities, calculated (isolated molecules, 298.15 K, ±0.5 kcal/mol):

CC(C)c1nnc[nH]1:

ion formed	atom	proton affinity (kcal/mol)
CC(C)c1[nH]cn[nH+]1	N	227.0
CC(C)c1n[nH+]c[nH]1	N	225.4

CC(C)c1nncs1:

ion formed	atom	proton affinity (kcal/mol)
CC(C)c1[nH+]ncs1	N	217.6
CC(C)c1n[nH+]cs1	N	216.2

CC(C)c1nnon1:

ion formed	atom	proton affinity (kcal/mol)
CC(C)c1non[nH+]1	N	184.5
CC(C)c1nno[nH+]1	N	182.5
CC(C)c1n[nH+]on1	N	174.2

CC(C)c1nnsc1S:

ion formed	atom	proton affinity (kcal/mol)
CC(C)c1[nH+]nsc1S	N	213.8
CC(C)c1n[nH+]sc1S	N	209.1
CC(C)c1nnsc1[SH2+]	S	174.7

CC(C)c1nsnc1F:

ion formed	atom	proton affinity (kcal/mol)
CC(C)c1[nH+]snc1F	N	199.3
CC(C)c1ns[nH+]c1F	N	194.8

CC(C)c1occc1N:

ion formed	atom	proton affinity (kcal/mol)
CC(C)c1occc1[NH3+]	N	212.7

CC(C)c1scnc1S:

ion formed	atom	proton affinity (kcal/mol)
CC(C)c1sc[nH+]c1S	N	220.0
CC(C)c1scnc1[SH2+]	S	190.2

CC(C)n1ccc(S)c1:

ion formed	atom	proton affinity (kcal/mol)
CC(C)n1ccc([SH2+])c1	S	198.5